## Conformers, calculated (gas phase, atoms numbered as in the SMILES, hydrogens last, ±0.004 eV)

### CNc1nn(C(C)=O)cc1/N=C(\[C@@H]1CO1)S(=O)(=O)c1cnns1

conformer: shape, energy above the lowest (eV)
1: C1-N2-C3-N4 -16°; N4-N5-C6-C7 0°; C9-C10-N11-C12 -16°; N11-C12-C13-C14 143°; N11-C12-S16-O17 -109°, 0.000
2: C1-N2-C3-N4 15°; N4-N5-C6-C7 1°; C9-C10-N11-C12 -6°; N11-C12-C13-C14 134°; N11-C12-S16-O17 -103°, 0.007
3: C1-N2-C3-N4 135°; N4-N5-C6-C7 2°; C9-C10-N11-C12 -17°; N11-C12-C13-C14 143°; N11-C12-S16-O17 -103°, 0.120
4: C1-N2-C3-N4 -10°; N4-N5-C6-C7 -2°; C9-C10-N11-C12 138°; N11-C12-C13-C14 176°; N11-C12-S16-O17 109°; hydrogen bond N2-H···O15 1.99 Å, 0.160
5: C1-N2-C3-N4 11°; N4-N5-C6-C7 0°; C9-C10-N11-C12 139°; N11-C12-C13-C14 -49°; N11-C12-S16-O17 -28°, 0.231

### CC(C)[C@H]1C=C[C@H](CN)C=C1

1: C1-C2-C4-C5 66°; C6-C7-C8-N9 -62°; C7-C8-N9-H25 59°, 0.000
2: C1-C2-C4-C5 56°; C6-C7-C8-N9 -62°; C7-C8-N9-H25 -58°, 0.047
3: C1-C2-C4-C5 66°; C6-C7-C8-N9 171°; C7-C8-N9-H25 170°, 0.059
4: C1-C2-C4-C5 65°; C6-C7-C8-N9 173°; C7-C8-N9-H25 -55°, 0.060
5: C1-C2-C4-C5 -66°; C6-C7-C8-N9 173°; C7-C8-N9-H25 -54°, 0.060

### Cc1ccc(/C(=C\P(C)C)CN)nc1CO

1: C4-C5-C6-C7 -173°; C6-C7-P8-C9 179°; C5-C6-C11-N12 71°; C6-C11-N12-H31 59°; N13-C14-C15-O16 0°; hydrogen bond O16-H···N13 2.15 Å, 0.000
2: C4-C5-C6-C7 51°; C6-C7-P8-C9 137°; C5-C6-C11-N12 -173°; C6-C11-N12-H31 -172°; N13-C14-C15-O16 -1°; hydrogen bond O16-H···N13 1.96 Å, 0.055
3: C4-C5-C6-C7 49°; C6-C7-P8-C9 158°; C5-C6-C11-N12 62°; C6-C11-N12-H31 71°; N13-C14-C15-O16 1°; hydrogen bond O16-H···N13 1.95 Å, 0.056
4: C4-C5-C6-C7 39°; C6-C7-P8-C9 158°; C5-C6-C11-N12 56°; C6-C11-N12-H31 -66°; N13-C14-C15-O16 103°, 0.128
5: C4-C5-C6-C7 -42°; C6-C7-P8-C9 123°; C5-C6-C11-N12 80°; C6-C11-N12-H31 59°; N13-C14-C15-O16 -105°, 0.145

### CS(=O)(=O)CBc1ccc(C#N)cc1

1: C1-S2-C5-B6 77°; S2-C5-B6-C7 113°; C5-B6-C7-C8 -7°, 0.000
2: C1-S2-C5-B6 164°; S2-C5-B6-C7 83°; C5-B6-C7-C8 176°, 0.003
3: C1-S2-C5-B6 180°; S2-C5-B6-C7 -180°; C5-B6-C7-C8 -180°, 0.006
4: C1-S2-C5-B6 59°; S2-C5-B6-C7 90°; C5-B6-C7-C8 171°, 0.012
5: C1-S2-C5-B6 -72°; S2-C5-B6-C7 100°; C5-B6-C7-C8 7°, 0.057

### CSC1CCN(C=O)CC1

1: C1-S2-C3-C4 -171°; C5-N6-C7-O8 -177°, 0.000
2: C1-S2-C3-C4 -67°; C5-N6-C7-O8 176°, 0.018
3: C1-S2-C3-C4 71°; C5-N6-C7-O8 -174°, 0.200
4: C1-S2-C3-C4 -179°; C5-N6-C7-O8 -2°, 0.234

### CN(C)[C@@H]1C=C1N

1: C1-N2-C4-C5 -93°; C5-C6-N7-H16 -26°, 0.000
2: C1-N2-C4-C5 160°; C5-C6-N7-H16 -26°, 0.006
3: C1-N2-C4-C5 156°; C5-C6-N7-H16 160°, 0.017